Enthalpies of homolysis, calculated (isolated molecules, 298.15 K, some bonds left out, from a machine-learned potential, ±0.4 kcal/mol):

COCCCCN(C)C:

| bond | radicals formed | enthalpy of homolysis (kcal/mol) |
| --- | --- | --- |
| C-H | COC[CH]CCN(C)C + [H] (hydrogen atom) | 100.2 |
| C-H | COCC[CH]CN(C)C + [H] (hydrogen atom) | 98.9 |
| C-H | [CH2]OCCCCN(C)C + [H] (hydrogen atom) | 95.9 |
| C-H | CO[CH]CCCN(C)C + [H] (hydrogen atom) | 95.3 |
| C-H | [CH2]N(C)CCCCOC + [H] (hydrogen atom) | 92.5 |
| C-H | COCCC[CH]N(C)C + [H] (hydrogen atom) | 91.7 |
| C-C | [CH2]COC + [CH2]CN(C)C | 90.0 |
| C-C | [CH2]OC + [CH2]CCN(C)C | 86.9 |
| C-O | C[O] (methoxy radical) + [CH2]CCCN(C)C | 86.4 |
| C-O | [CH3] (methyl radical) + CN(C)CCCC[O] | 83.5 |
| C-C | [CH2]CCOC + [CH2]N(C)C | 81.4 |
| C-N | [CH2]CCCOC + C[N]C | 79.6 |
| C-N | C[N]CCCCOC + [CH3] (methyl radical) | 77.9 |

COC1CCCC1Cl:

| bond | radicals formed | enthalpy of homolysis (kcal/mol) |
| --- | --- | --- |
| C-H | COC1[CH]CCC1Cl + [H] (hydrogen atom) | 98.1 |
| C-H | COC1C[CH]CC1Cl + [H] (hydrogen atom) | 97.5 |
| C-H | COC1CC[CH]C1Cl + [H] (hydrogen atom) | 96.5 |
| C-H | [CH2]OC1CCCC1Cl + [H] (hydrogen atom) | 95.5 |
| C-H | COC1CCC[C]1Cl + [H] (hydrogen atom) | 95.3 |
| C-H | CO[C]1CCCC1Cl + [H] (hydrogen atom) | 90.6 |
| C-Cl | COC1[CH]CCC1 + [Cl] (chlorine atom) | 84.3 |
| C-O | [CH3] (methyl radical) + [O]C1CCCC1Cl | 83.0 |
| C-O | C[O] (methoxy radical) + ClC1[CH]CCC1 | 82.9 |

O=C(Cl)CC(F)F:

| bond | radicals formed | enthalpy of homolysis (kcal/mol) |
| --- | --- | --- |
| C-F | O=C(Cl)C[CH]F + [F] (fluorine atom) | 120.0 |
| C-H | O=C(Cl)C[C](F)F + [H] (hydrogen atom) | 102.1 |
| C-H | O=C(Cl)[CH]C(F)F + [H] (hydrogen atom) | 97.7 |
| C-C | [CH2]C(=O)Cl + F[CH]F | 88.3 |
| C-C | O=[C]Cl + [CH2]C(F)F | 85.9 |
| C-Cl | O=[C]CC(F)F + [Cl] (chlorine atom) | 84.0 |

FC1CCOCC1:

| bond | radicals formed | enthalpy of homolysis (kcal/mol) |
| --- | --- | --- |
| C-F | [F] (fluorine atom) + [CH]1CCOCC1 | 115.0 |
| C-H | FC1[CH]COCC1 + [H] (hydrogen atom) | 101.5 |
| C-H | F[C]1CCOCC1 + [H] (hydrogen atom) | 98.4 |
| C-H | FC1C[CH]OCC1 + [H] (hydrogen atom) | 96.1 |

CSCCC(C)C(C)=O:

| bond | radicals formed | enthalpy of homolysis (kcal/mol) |
| --- | --- | --- |
| C-H | [CH2]C(CCSC)C(C)=O + [H] (hydrogen atom) | 101.5 |
| C-H | CSC[CH]C(C)C(C)=O + [H] (hydrogen atom) | 98.1 |
| C-H | [CH2]C(=O)C(C)CCSC + [H] (hydrogen atom) | 96.4 |
| C-H | [CH2]SCCC(C)C(C)=O + [H] (hydrogen atom) | 94.4 |
| C-H | CS[CH]CC(C)C(C)=O + [H] (hydrogen atom) | 93.3 |
| C-H | CSCC[C](C)C(C)=O + [H] (hydrogen atom) | 90.1 |
| C-C | CSCCC(C)[C]=O + [CH3] (methyl radical) | 85.8 |
| C-C | [CH2]SC + [CH2]C(C)C(C)=O | 84.4 |
| C-C | C[CH]CCSC + C[C]=O (acetyl radical) | 83.9 |
| C-C | CSCC[CH]C(C)=O + [CH3] (methyl radical) | 81.4 |
| C-C | [CH2]CSC + C[CH]C(C)=O | 80.7 |
| C-S | C[S] + [CH2]CC(C)C(C)=O | 74.9 |
| C-S | [CH3] (methyl radical) + CC(=O)C(C)CC[S] | 74.5 |

N=CC=CO:

| bond | radicals formed | enthalpy of homolysis (kcal/mol) |
| --- | --- | --- |
| C-O | [CH]=CC=N + [OH] (hydroxyl radical) | 119.0 |
| C-H | N=C[C]=CO + [H] (hydrogen atom) | 117.0 |
| C-C | [CH]=N + [CH]=CO | 113.6 |
| C-H | N=[C]C=CO + [H] (hydrogen atom) | 98.6 |
| N-H | [N]=CC=CO + [H] (hydrogen atom) | 95.2 |
| O-H | N=CC=C[O] + [H] (hydrogen atom) | 90.0 |